## Heats of reaction, calculated (gas phase, 298.15 K, ±0.4 to 0.9 kcal/mol)

{"reaction": "NC(=O)C1C=C(c2ccco2)C1 + O[N+](=O)[O-] ⇌ NC(=O)C1C=C(c2ccc([N+](=O)[O-])o2)C1 + O", "type": "nitration of the aromatic ring with nitric acid", "heat_of_reaction_kcal_per_mol": -25.0}
{"reaction": "NC(=O)C1C=C(c2ccco2)C1 + Br ⇌ NC(=O)C1CC(Br)(c2ccco2)C1", "type": "addition of hydrogen bromide to the C=C bond", "heat_of_reaction_kcal_per_mol": -16.6}
{"reaction": "NC(=O)C1C=C(c2ccco2)C1 + ClCl ⇌ NC(=O)C1(Cl)C=C(c2ccco2)C1 + Cl", "type": "chlorination of a saturated carbon", "heat_of_reaction_kcal_per_mol": -30.5}
{"reaction": "NC(=O)C1C=C(c2ccco2)C1 + C ⇌ CC1C=C(c2ccco2)C1 + NC=O", "type": "exchange of groups with methane", "heat_of_reaction_kcal_per_mol": 8.4}
{"reaction": "NC(=O)C1C=C(c2ccco2)C1 + [H][H] ⇌ NC(=O)C1CC(c2ccco2)C1", "type": "hydrogenation of the C=C bond", "heat_of_reaction_kcal_per_mol": -28.4}
{"reaction": "NC(=O)C1C=C(c2ccco2)C1 + O ⇌ N + O=C(O)C1C=C(c2ccco2)C1", "type": "hydrolysis of the C(=O)-N bond", "heat_of_reaction_kcal_per_mol": 1.5}
{"reaction": "NC(=O)C1C=C(c2ccco2)C1 + O[N+](=O)[O-] ⇌ NC(=O)C1C=C(c2occc2[N+](=O)[O-])C1 + O", "type": "nitration of the aromatic ring with nitric acid", "heat_of_reaction_kcal_per_mol": -25.9}
{"reaction": "NC(=O)C1C=C(c2ccco2)C1 + ClCl ⇌ NC(=O)C1C=C(c2occc2Cl)C1 + Cl", "type": "chlorination of the aromatic ring", "heat_of_reaction_kcal_per_mol": -26.3}
{"reaction": "OC=Cc1ccc(C(F)(F)F)cc1 + Br ⇌ OC(Br)Cc1ccc(C(F)(F)F)cc1", "type": "addition of hydrogen bromide to the C=C bond", "heat_of_reaction_kcal_per_mol": -14.8}
{"reaction": "OC=Cc1ccc(C(F)(F)F)cc1 + ClCl ⇌ OC=Cc1ccc(C(F)(F)F)cc1Cl + Cl", "type": "chlorination of the aromatic ring", "heat_of_reaction_kcal_per_mol": -28.3}
{"reaction": "OC=Cc1ccc(C(F)(F)F)cc1 + ClCl ⇌ OC=Cc1ccc(C(F)(F)F)c(Cl)c1 + Cl", "type": "chlorination of the aromatic ring", "heat_of_reaction_kcal_per_mol": -26.3}
{"reaction": "OC=Cc1ccc(C(F)(F)F)cc1 + O ⇌ OCC(O)c1ccc(C(F)(F)F)cc1", "type": "addition of water to the C=C bond", "heat_of_reaction_kcal_per_mol": -5.6}
{"reaction": "OC=Cc1ccc(C(F)(F)F)cc1 + Br ⇌ OCC(Br)c1ccc(C(F)(F)F)cc1", "type": "addition of hydrogen bromide to the C=C bond", "heat_of_reaction_kcal_per_mol": -11.6}
{"reaction": "OC=Cc1ccc(C(F)(F)F)cc1 + Cl ⇌ OC(Cl)Cc1ccc(C(F)(F)F)cc1", "type": "addition of hydrogen chloride to the C=C bond", "heat_of_reaction_kcal_per_mol": -13.5}
{"reaction": "OC=Cc1ccc(C(F)(F)F)cc1 + C ⇌ Cc1ccc(C=CO)cc1 + FC(F)F", "type": "exchange of groups with methane", "heat_of_reaction_kcal_per_mol": 5.2}
{"reaction": "OC=Cc1ccc(C(F)(F)F)cc1 + [H][H] ⇌ OCCc1ccc(C(F)(F)F)cc1", "type": "hydrogenation of the C=C bond", "heat_of_reaction_kcal_per_mol": -23.8}
{"reaction": "CPSC + ClCl ⇌ CSPCCl + Cl", "type": "chlorination of a saturated carbon", "heat_of_reaction_kcal_per_mol": -25.6}
{"reaction": "CPSC + ClCl ⇌ CPSCCl + Cl", "type": "chlorination of a saturated carbon", "heat_of_reaction_kcal_per_mol": -27.0}
{"reaction": "CNC1C(Cl)N1CCl + O ⇌ CNC1C(O)N1CCl + Cl", "type": "exchange of chlorine for hydroxyl", "heat_of_reaction_kcal_per_mol": 0.8}
{"reaction": "CNC1C(Cl)N1CCl + ClCl ⇌ ClCNC1C(Cl)N1CCl + Cl", "type": "chlorination of a saturated carbon", "heat_of_reaction_kcal_per_mol": -33.0}
{"reaction": "CNC1C(Cl)N1CCl + O ⇌ CNC1C(Cl)N1CO + Cl", "type": "exchange of chlorine for hydroxyl", "heat_of_reaction_kcal_per_mol": 4.1}
{"reaction": "CNC1C(Cl)N1CCl + ClCl ⇌ CNC1C(Cl)N1C(Cl)Cl + Cl", "type": "chlorination of a saturated carbon", "heat_of_reaction_kcal_per_mol": -25.5}
{"reaction": "CNC1C(Cl)N1CCl ⇌ CNC1=CN1CCl + Cl", "type": "loss of hydrogen chloride", "heat_of_reaction_kcal_per_mol": 46.0}
{"reaction": "COC=CCC(F)(F)F + O ⇌ COC(O)CCC(F)(F)F", "type": "addition of water to the C=C bond", "heat_of_reaction_kcal_per_mol": -15.3}
{"reaction": "COC=CCC(F)(F)F + ClCl ⇌ FC(F)(F)CC=COCCl + Cl", "type": "chlorination of a saturated carbon", "heat_of_reaction_kcal_per_mol": -29.3}
{"reaction": "COC=CCC(F)(F)F + ClCl ⇌ COC=CC(Cl)C(F)(F)F + Cl", "type": "chlorination of a saturated carbon", "heat_of_reaction_kcal_per_mol": -23.8}
{"reaction": "COC=CCC(F)(F)F + BrBr ⇌ COC(Br)C(Br)CC(F)(F)F", "type": "addition of bromine to the C=C bond", "heat_of_reaction_kcal_per_mol": -24.5}
{"reaction": "COC=CCC(F)(F)F + Cl ⇌ COC(Cl)CCC(F)(F)F", "type": "addition of hydrogen chloride to the C=C bond", "heat_of_reaction_kcal_per_mol": -16.4}
{"reaction": "COC=CCC(F)(F)F + O ⇌ COCC(O)CC(F)(F)F", "type": "addition of water to the C=C bond", "heat_of_reaction_kcal_per_mol": -7.2}
{"reaction": "COC=CCC(F)(F)F + C=CC=C ⇌ COC1CC=CCC1CC(F)(F)F", "type": "Diels-Alder reaction with 1,3-butadiene", "heat_of_reaction_kcal_per_mol": -37.4}
{"reaction": "COC=CCC(F)(F)F + Cl ⇌ COCC(Cl)CC(F)(F)F", "type": "addition of hydrogen chloride to the C=C bond", "heat_of_reaction_kcal_per_mol": -9.5}
{"reaction": "C=C(C)C=Cc1ccccc1 + ClCl ⇌ C=C(C=Cc1ccccc1)CCl + Cl", "type": "chlorination of a saturated carbon", "heat_of_reaction_kcal_per_mol": -26.5}
{"reaction": "C=C(C)C=Cc1ccccc1 + ClCl ⇌ C=C(C)C=Cc1ccccc1Cl + Cl", "type": "chlorination of the aromatic ring", "heat_of_reaction_kcal_per_mol": -29.1}
{"reaction": "C=C(C)C=Cc1ccccc1 + Cl ⇌ C=C(C)C(Cl)Cc1ccccc1", "type": "addition of hydrogen chloride to the C=C bond", "heat_of_reaction_kcal_per_mol": -8.6}
{"reaction": "C=C(C)C=Cc1ccccc1 + O[N+](=O)[O-] ⇌ C=C(C)C=Cc1ccccc1[N+](=O)[O-] + O", "type": "nitration of the aromatic ring with nitric acid", "heat_of_reaction_kcal_per_mol": -26.9}
{"reaction": "C=C(C)C=Cc1ccccc1 + C=C ⇌ CC1=CC(c2ccccc2)CCC1", "type": "Diels-Alder reaction with ethylene", "heat_of_reaction_kcal_per_mol": -37.2}
{"reaction": "C=C(C)C=Cc1ccccc1 + Br ⇌ CC(C)(Br)C=Cc1ccccc1", "type": "addition of hydrogen bromide to the C=C bond", "heat_of_reaction_kcal_per_mol": -14.4}
{"reaction": "C=C(C)C=Cc1ccccc1 + [H][H] ⇌ C=C(C)CCc1ccccc1", "type": "hydrogenation of the C=C bond", "heat_of_reaction_kcal_per_mol": -21.9}
{"reaction": "C=C(C)C=Cc1ccccc1 + BrBr ⇌ CC(Br)(C=Cc1ccccc1)CBr", "type": "addition of bromine to the C=C bond", "heat_of_reaction_kcal_per_mol": -24.6}
{"reaction": "CC(=O)Nc1cccc(CCF)c1 + O[N+](=O)[O-] ⇌ CC(=O)Nc1ccc([N+](=O)[O-])c(CCF)c1 + O", "type": "nitration of the aromatic ring with nitric acid", "heat_of_reaction_kcal_per_mol": -29.3}
{"reaction": "CC(=O)Nc1cccc(CCF)c1 + ClCl ⇌ CC(=O)Nc1cccc(CCF)c1Cl + Cl", "type": "chlorination of the aromatic ring", "heat_of_reaction_kcal_per_mol": -30.1}
{"reaction": "CC(=O)Nc1cccc(CCF)c1 + ClCl ⇌ CC(=O)Nc1cccc(C(Cl)CF)c1 + Cl", "type": "chlorination of a saturated carbon", "heat_of_reaction_kcal_per_mol": -27.9}
{"reaction": "CC(=O)Nc1cccc(CCF)c1 + O[N+](=O)[O-] ⇌ CC(=O)Nc1cc(CCF)ccc1[N+](=O)[O-] + O", "type": "nitration of the aromatic ring with nitric acid", "heat_of_reaction_kcal_per_mol": -30.9}
{"reaction": "CC(=O)Nc1cccc(CCF)c1 + C ⇌ CC + O=CNc1cccc(CCF)c1", "type": "exchange of groups with methane", "heat_of_reaction_kcal_per_mol": 8.7}
{"reaction": "CC(=O)Nc1cccc(CCF)c1 + C ⇌ CCc1cccc(NC(C)=O)c1 + CF", "type": "exchange of groups with methane", "heat_of_reaction_kcal_per_mol": 6.1}
{"reaction": "CC(=O)Nc1cccc(CCF)c1 + ClCl ⇌ O=C(CCl)Nc1cccc(CCF)c1 + Cl", "type": "chlorination of a saturated carbon", "heat_of_reaction_kcal_per_mol": -26.9}
{"reaction": "CC(=O)Nc1cccc(CCF)c1 + ClCl ⇌ CC(=O)Nc1ccc(Cl)c(CCF)c1 + Cl", "type": "chlorination of the aromatic ring", "heat_of_reaction_kcal_per_mol": -29.6}